Torsional energies, computed (isolated molecules, the rest relaxed at each angle, atoms numbered as in the SMILES, hydrogens last, from a machine-learned potential, ±0.4 kJ/mol):

C[S@@](=O)[C@@H]1NC(=O)NC1=O

C1-S2-C4-N5 angle (degrees): relative energy (kJ/mol)
- -120: 12.3
- -60: 14.4
- 0: 40.8
- 60: 23.1
- 120: 24.3
- 180: 3.0

FC(F)(F)c1nccc(C2CC2)n1

F1-C2-C5-N6 angle (degrees): relative energy (kJ/mol)
- -120: 0.0
- -60: 0.4
- 0: 0.0
- 60: 0.4
- 120: 0.0
- 180: 0.5

C[S@@](=O)[C@@H](C#N)C[SiH3]

C1-S2-C4-C5 angle (degrees): relative energy (kJ/mol)
- -120: 43.9
- -60: 16.0
- 0: 14.9
- 60: 0.0
- 120: 12.9
- 180: 9.4